Calculated positions (Å), a relaxed molecule. Atoms in the order of the SMILES, hydrogens last

# COS(=O)(=O)c1cccc(C(N)=O)c1

atom x y z
C1 1.930 0.191 2.757
O2 0.674 -0.512 2.713
S3 -0.595 0.331 2.299
O4 -0.529 1.609 2.924
O5 -1.690 -0.548 2.505
C6 -0.359 0.549 0.572
C7 0.062 1.776 0.076
C8 0.270 1.913 -1.294
C9 0.058 0.837 -2.142
C10 -0.384 -0.388 -1.637
C11 -0.596 -1.504 -2.615
N12 -1.390 -2.527 -2.196
O13 -0.064 -1.495 -3.708
C14 -0.588 -0.536 -0.271
H15 1.863 1.028 3.446
H16 2.651 -0.538 3.104
H17 2.198 0.539 1.760
H18 0.211 2.602 0.757
H19 0.596 2.861 -1.695
H20 0.225 0.918 -3.206
H21 -2.024 -2.405 -1.428
H22 -1.617 -3.223 -2.883
H23 -0.903 -1.476 0.160

Bonds of each atom but hydrogen, with their lengths:
C1: O2 1.440, H15 1.086, H16 1.082, H17 1.089
O2: C1 1.440, S3 1.579
S3: O2 1.579, O4 1.424, O5 1.419, C6 1.757
O4: S3 1.424
O5: S3 1.419
C6: S3 1.757, C7 1.389, C14 1.393
C7: C6 1.389, C8 1.392, H18 1.081
C8: C7 1.392, C9 1.386, H19 1.080
C9: C8 1.386, C10 1.397, H20 1.080
C10: C9 1.397, C11 1.499, C14 1.389
C11: C10 1.499, N12 1.361, O13 1.216
N12: C11 1.361, H21 1.003, H22 1.004
O13: C11 1.216
C14: C6 1.393, C10 1.389, H23 1.081

Angles: C1–O2–S3 117°, O2–S3–O4 109°, O2–S3–O5 105°, O2–S3–C6 102°, O4–S3–O5 122°, O4–S3–C6 108°, O5–S3–C6 109°, S3–C6–C7 120°, S3–C6–C14 118°, C7–C6–C14 121°, C6–C7–C8 119°, C7–C8–C9 120°, C8–C9–C10 121°, C9–C10–C11 118°, C9–C10–C14 120°, C11–C10–C14 123°, C10–C11–N12 116°, C10–C11–O13 121°, N12–C11–O13 123°, C6–C14–C10 119°